Computed acidities (isolated molecules, 298.15 K, from a machine-learned potential, ±0.4 kcal/mol)

OCN1CCC(O)C1

ion formed,atom,deprotonation enthalpy (kcal/mol)
[O-]CN1CCC(O)C1,O,354.4
[O-]C1CCN(CO)C1,O,355.0

OCN1CCCC1

ion formed,atom,deprotonation enthalpy (kcal/mol)
[O-]CN1CCCC1,O,371.3

ON1CCC(Br)C1

ion formed,atom,deprotonation enthalpy (kcal/mol)
[O-]N1CCC(Br)C1,O,367.6

ON1CCC(Cl)C1

ion formed,atom,deprotonation enthalpy (kcal/mol)
[O-]N1CCC(Cl)C1,O,368.6

ON1CCC(S)C1

ion formed,atom,deprotonation enthalpy (kcal/mol)
ON1CCC([S-])C1,S,349.5

SC1CCN(Cl)C1

ion formed,atom,deprotonation enthalpy (kcal/mol)
[S-]C1CCN(Cl)C1,S,344.5

SC1CCN(S)C1

ion formed,atom,deprotonation enthalpy (kcal/mol)
[S-]C1CCN(S)C1,S,346.3
[S-]N1CCC(S)C1,S,348.8

SC1CCNC1

ion formed,atom,deprotonation enthalpy (kcal/mol)
[S-]C1CCNC1,S,348.1
SC1CC[N-]C1,N,382.7

SN1CCCC1

ion formed,atom,deprotonation enthalpy (kcal/mol)
[S-]N1CCCC1,S,353.9

C#CC(N)C(=O)NC

ion formed,atom,deprotonation enthalpy (kcal/mol)
C#CC(N)C(=O)[N-]C,N,354.4
C#C[C-](N)C(=O)NC,C,356.6
[C-]#CC(N)C(=O)NC,C,364.5
C#CC([NH-])C(=O)NC,N,373.0

C#CC(N)C(=O)NCF

ion formed,atom,deprotonation enthalpy (kcal/mol)
C#CC(N)C(=O)[N-]CF,N,346.1
C#C[C-](N)C(=O)NCF,C,350.2
[C-]#CC(N)C(=O)NCF,C,360.8

C#CC(N)C(=O)NCN

ion formed,atom,deprotonation enthalpy (kcal/mol)
C#CC(N)C(=O)[N-]CN,N,350.1
C#C[C-](N)C(=O)NCN,C,352.6
[C-]#CC(N)C(=O)NCN,C,362.5
C#CC([NH-])C(=O)NCN,N,370.6
C#CC(N)C(=O)NC[NH-],N,379.8